Conformers, calculated (gas phase, atoms numbered as in the SMILES, hydrogens last, machine-learned potential, ±0.004 eV):

**C#CCC[C@](O)(C#N)CC#C**

conformer,shape,ΔE (eV)
1,C2-C3-C4-C5 -179°; C3-C4-C5-O6 59°; C4-C5-O6-H17 173°; C4-C5-C9-C10 -173°,0.000
2,C2-C3-C4-C5 77°; C3-C4-C5-O6 174°; C4-C5-O6-H17 172°; C4-C5-C9-C10 -171°,0.033
3,C2-C3-C4-C5 -84°; C3-C4-C5-O6 -61°; C4-C5-O6-H17 174°; C4-C5-C9-C10 -176°,0.047
4,C2-C3-C4-C5 -177°; C3-C4-C5-O6 177°; C4-C5-O6-H17 173°; C4-C5-C9-C10 -171°,0.051
5,C2-C3-C4-C5 -179°; C3-C4-C5-O6 61°; C4-C5-O6-H17 -172°; C4-C5-C9-C10 62°,0.072

**C#CCC[C@](O)(C#N)OC(F)(F)F**

conformer,shape,ΔE (eV)
1,C2-C3-C4-C5 61°; C3-C4-C5-O6 -68°; C4-C5-O6-H19 42°; C4-C5-O9-C10 -166°; C5-O9-C10-F11 -163°,0.000
2,C2-C3-C4-C5 178°; C3-C4-C5-O6 -59°; C4-C5-O6-H19 -173°; C4-C5-O9-C10 165°; C5-O9-C10-F11 37°,0.057
3,C2-C3-C4-C5 -75°; C3-C4-C5-O6 52°; C4-C5-O6-H19 17°; C4-C5-O9-C10 -167°; C5-O9-C10-F11 82°,0.074
4,C2-C3-C4-C5 -180°; C3-C4-C5-O6 179°; C4-C5-O6-H19 47°; C4-C5-O9-C10 -166°; C5-O9-C10-F11 -162°,0.096
5,C2-C3-C4-C5 180°; C3-C4-C5-O6 61°; C4-C5-O6-H19 -176°; C4-C5-O9-C10 -44°; C5-O9-C10-F11 77°,0.105

**C#CCC[C@](O)(C#N)S(C)(=O)=O**

conformer,shape,ΔE (eV)
1,C2-C3-C4-C5 -177°; C3-C4-C5-O6 60°; C4-C5-O6-H18 70°; C4-C5-S9-C10 169°; hydrogen bond O6-H···O12 2.24 Å,0.000
2,C2-C3-C4-C5 -177°; C3-C4-C5-O6 165°; C4-C5-O6-H18 66°; C4-C5-S9-C10 173°; hydrogen bond O6-H···O12 2.27 Å,0.036
3,C2-C3-C4-C5 178°; C3-C4-C5-O6 60°; C4-C5-O6-H18 165°; C4-C5-S9-C10 82°; hydrogen bond O6-H···O11 2.19 Å,0.040
4,C2-C3-C4-C5 173°; C3-C4-C5-O6 -58°; C4-C5-O6-H18 81°; C4-C5-S9-C10 161°; hydrogen bond O6-H···O12 2.15 Å,0.055
5,C2-C3-C4-C5 -177°; C3-C4-C5-O6 65°; C4-C5-O6-H18 175°; C4-C5-S9-C10 -54°,0.058

**C=C(C)[C@](O)(C#N)CC(N)=O**

conformer,shape,ΔE (eV)
1,C1-C2-C4-O5 134°; C2-C4-O5-H17 163°; C2-C4-C8-C9 -179°; C4-C8-C9-N10 -137°; C8-C9-N10-H20 176°; hydrogen bond O5-H···O11 1.85 Å,0.000
2,C1-C2-C4-O5 -6°; C2-C4-O5-H17 165°; C2-C4-C8-C9 179°; C4-C8-C9-N10 -138°; C8-C9-N10-H20 11°; hydrogen bond O5-H···O11 1.84 Å,0.006
3,C1-C2-C4-O5 -128°; C2-C4-O5-H17 168°; C2-C4-C8-C9 180°; C4-C8-C9-N10 -139°; C8-C9-N10-H20 11°; hydrogen bond O5-H···O11 1.84 Å,0.027
4,C1-C2-C4-O5 -2°; C2-C4-O5-H17 81°; C2-C4-C8-C9 -64°; C4-C8-C9-N10 135°; C8-C9-N10-H20 177°; hydrogen bond O5-H···O11 1.86 Å,0.053

**C=C(C)[C@](O)(C#N)CCc1ccccc1**

conformer,shape,ΔE (eV)
1,C1-C2-C4-O5 131°; C2-C4-O5-H21 173°; C2-C4-C8-C9 168°; C4-C8-C9-C10 61°; C8-C9-C10-C11 -106°,0.000
2,C1-C2-C4-O5 117°; C2-C4-O5-H21 -57°; C2-C4-C8-C9 58°; C4-C8-C9-C10 178°; C8-C9-C10-C11 -92°,0.001
3,C1-C2-C4-O5 -7°; C2-C4-O5-H21 -58°; C2-C4-C8-C9 -58°; C4-C8-C9-C10 -175°; C8-C9-C10-C11 81°,0.029
4,C1-C2-C4-O5 -126°; C2-C4-O5-H21 178°; C2-C4-C8-C9 169°; C4-C8-C9-C10 60°; C8-C9-C10-C11 -106°,0.038

**C=C(C)[C@](O)(C#N)CN(C)C**

conformer,shape,ΔE (eV)
1,C1-C2-C4-O5 -2°; C2-C4-O5-H17 150°; C2-C4-C8-N9 -162°; C4-C8-N9-C10 146°; hydrogen bond O5-H···N9 1.99 Å,0.000
2,C1-C2-C4-O5 -134°; C2-C4-O5-H17 158°; C2-C4-C8-N9 -164°; C4-C8-N9-C10 143°; hydrogen bond O5-H···N9 2.02 Å,0.039
3,C1-C2-C4-O5 116°; C2-C4-O5-H17 -63°; C2-C4-C8-N9 43°; C4-C8-N9-C10 -167°,0.132
4,C1-C2-C4-O5 -145°; C2-C4-O5-H17 110°; C2-C4-C8-N9 -90°; C4-C8-N9-C10 -153°; hydrogen bond O5-H···N9 1.92 Å,0.153
5,C1-C2-C4-O5 -2°; C2-C4-O5-H17 -60°; C2-C4-C8-N9 -42°; C4-C8-N9-C10 -71°,0.157